Calculated positions (Å), a relaxed molecule. Atoms in the order of the SMILES, hydrogens last

Positions:
C1 -1.43 -1.50 -0.35
C2 -1.29 -0.42 0.43
C3 -0.23 0.63 0.29
Si4 -1.00 2.27 -0.28
N5 0.85 0.32 -0.62
C6 1.80 -0.64 -0.31
C7 1.91 -1.28 0.86
Br8 3.34 -2.46 1.17
H9 -0.72 -1.71 -1.14
H10 -2.23 -2.20 -0.20
H11 -2.01 -0.25 1.23
H12 0.21 0.82 1.27
H13 -0.04 3.38 -0.07
H14 -2.24 2.53 0.47
H15 -1.30 2.14 -1.72
H16 0.64 0.39 -1.60
H17 2.51 -0.84 -1.10
H18 1.24 -1.18 1.69

Bonds of each atom but hydrogen, with their lengths:
C1: C2 1.34, H9 1.08, H10 1.07
C2: C1 1.34, C3 1.50, H11 1.09
C3: C2 1.50, Si4 1.90, N5 1.45, H12 1.09
Si4: C3 1.90, H13 1.48, H14 1.47, H15 1.48
N5: C3 1.45, C6 1.39, H16 1.00
C6: N5 1.39, C7 1.34, H17 1.08
C7: C6 1.34, Br8 1.88, H18 1.07
Br8: C7 1.88

Double bonds: C1=C2, C6=C7

C3 [C@H]: H12, Si4, N5 anticlockwise seen from C2
C6=C7 E: N5 and Br8 on opposite sides

SMILES: C=C[C@H]([SiH3])N/C=C/Br